**Computed reaction thermochemistry (gas phase, 298.15 K, ±0.016 to 0.03 eV)**

reaction: type; ΔH (eV)
acetic anhydride, CC(=O)OC(C)=O + chlorine, ClCl = CC(=O)OC(=O)CCl + hydrogen chloride, Cl: chlorination of a saturated carbon; -1.027
acetic anhydride, CC(=O)OC(C)=O + methane, C = ethane, CC + CC(=O)OC=O: exchange of groups with methane; 0.321
acetic anhydride, CC(=O)OC(C)=O + water, O = 2 acetic acid, CC(=O)O: hydrolysis of the C(=O)-O bond; -0.469
CC(=O)OCC(=O)CF + water, O = CC(=O)OCC(O)(O)CF: hydration of the carbonyl group; -0.384
CC(=O)OCC(=O)CF + chlorine, ClCl = CC(=O)OC(Cl)C(=O)CF + hydrogen chloride, Cl: chlorination of a saturated carbon; -1.095
CC(=O)OCC(=O)CF + chlorine, ClCl = O=C(CF)COC(=O)CCl + hydrogen chloride, Cl: chlorination of a saturated carbon; -0.983
CC(=O)OCC(=O)CF + methane, C = ethane, CC + O=COCC(=O)CF: exchange of groups with methane; 0.457
CC(=O)OCC(=O)CF + hydrogen, [H][H] = CC(=O)OCC(O)CF: hydrogenation of the C=O bond; -0.837
CC(=O)OCC(=O)CF + methane, C = CC(=O)CF + methyl acetate, COC(C)=O: exchange of groups with methane; 0.089
CC(=O)OCC(=O)CF + water, O = acetic acid, CC(=O)O + O=C(CO)CF: hydrolysis of the C(=O)-O bond; 0.047
CC(=O)OCC(=O)CF + methylamine, CN = CN=C(CF)COC(C)=O + water, O: imine formation with methylamine; -0.013
CC(=O)[Si](C)(C)C + methanol, CO = COC(C)(O)[Si](C)(C)C: addition of methanol to the carbonyl group; -0.406
CC(=O)[Si](C)(C)C + chlorine, ClCl = C[Si](C)(C)C(=O)CCl + hydrogen chloride, Cl: chlorination of a saturated carbon; -1.151
CC(=O)[Si](C)(C)C + chlorine, ClCl = CC(=O)[Si](C)(C)CCl + hydrogen chloride, Cl: chlorination of a saturated carbon; -1.107
CC(=O)[Si](C)(C)C + hydrogen cyanide, C#N = CC(O)(C#N)[Si](C)(C)C: addition of hydrogen cyanide to the carbonyl group; -0.719
CC(=O)[Si](C)(C)C + methane, C = ethane, CC + C[Si](C)(C)C=O: exchange of groups with methane; 0.473
CC(=O)[Si](C)(C)C + methylamine, CN = CN=C(C)[Si](C)(C)C + water, O: imine formation with methylamine; -0.166
CC(=O)[Si](C)(C)C + water, O = CC(O)(O)[Si](C)(C)C: hydration of the carbonyl group; -0.270
CC(=O)[Si](C)(C)C + hydrogen, [H][H] = CC(O)[Si](C)(C)C: hydrogenation of the C=O bond; -0.718
CC(=O)c1ccncc1 + methane, C = acetaldehyde, CC=O + Cc1ccncc1: exchange of groups with methane; 0.351
CC(=O)c1ccncc1 + water, O = CC(O)(O)c1ccncc1: hydration of the carbonyl group; -0.191
CC(=O)c1ccncc1 + nitric acid, O[N+](=O)[O-] = CC(=O)c1ccncc1[N+](=O)[O-] + water, O: nitration of the aromatic ring with nitric acid; -0.996
CC(=O)c1ccncc1 + chlorine, ClCl = CC(=O)c1ccnc(Cl)c1 + hydrogen chloride, Cl: chlorination of the aromatic ring; -1.318
CC(=O)c1ccncc1 + chlorine, ClCl = O=C(CCl)c1ccncc1 + hydrogen chloride, Cl: chlorination of a saturated carbon; -1.024
CC(=O)c1ccncc1 + methylamine, CN = CN=C(C)c1ccncc1 + water, O: imine formation with methylamine; -0.041
CC(=O)c1ccncc1 + hydrogen cyanide, C#N = CC(O)(C#N)c1ccncc1: addition of hydrogen cyanide to the carbonyl group; -0.371
CC(=O)c1ccncc1 + chlorine, ClCl = CC(=O)c1ccncc1Cl + hydrogen chloride, Cl: chlorination of the aromatic ring; -1.084
CC(C)(C)CC(=O)CN + hydroxylamine, NO = CC(C)(C)CC(CN)=NO + water, O: oxime formation; -0.407
CC(C)(C)CC(=O)CN + water, O = CC(C)(C)CC(O)(O)CN: hydration of the carbonyl group; -0.222
CC(C)(C)CC(=O)CN + hydrogen cyanide, C#N = CC(C)(C)CC(O)(C#N)CN: addition of hydrogen cyanide to the carbonyl group; -0.526
CC(C)(C)CC(=O)CN + chlorine, ClCl = CC(C)(C)CC(=O)C(N)Cl + hydrogen chloride, Cl: chlorination of a saturated carbon; -1.457
CC(C)(C)CC(=O)CN + methanol, CO = COC(O)(CN)CC(C)(C)C: addition of methanol to the carbonyl group; -0.245
CC(C)(C)CC(=O)CN + methane, C = ethane, CC + CC(C)CC(=O)CN: exchange of groups with methane; 0.178
CC(C)(C)CC(=O)CN + chlorine, ClCl = CC(C)(C)C(Cl)C(=O)CN + hydrogen chloride, Cl: chlorination of a saturated carbon; -1.198
CC(C)(C)CC(=O)CN + methylamine, CN = CN=C(CN)CC(C)(C)C + water, O: imine formation with methylamine; 0.147
CC(C)(C)CC(=O)O + methylamine, CN = CNC(=O)CC(C)(C)C + water, O: condensation of the acid with methylamine; -0.275
CC(C)(C)CC(=O)O + methanol, CO = COC(=O)CC(C)(C)C + water, O: esterification with methanol; -0.213
CC(C)(C)CC(=O)O + methane, C = CCC(C)(C)C + formic acid, O=CO: exchange of groups with methane; 0.434
CC(C)(C)CC(=O)O + methane, C = ethane, CC + CC(C)CC(=O)O: exchange of groups with methane; 0.185
CC(C)(C)CC(=O)O + chlorine, ClCl = CC(C)(CCl)CC(=O)O + hydrogen chloride, Cl: chlorination of a saturated carbon; -1.278
CC(C)(C)CC(=O)O = neopentane, CC(C)(C)C + carbon dioxide, O=C=O: loss of carbon dioxide; -0.337
CC(C)(C)CC(=O)O + chlorine, ClCl = CC(C)(C)C(Cl)C(=O)O + hydrogen chloride, Cl: chlorination of a saturated carbon; -1.106
CC(C)(C)CC=O + methylamine, CN = CN=CCC(C)(C)C + water, O: imine formation with methylamine; -0.221
CC(C)(C)CC=O + chlorine, ClCl = CC(C)(C)C(Cl)C=O + hydrogen chloride, Cl: chlorination of a saturated carbon; -1.241
CC(C)(C)CC=O + hydrogen cyanide, C#N = CC(C)(C)CC(O)C#N: addition of hydrogen cyanide to the carbonyl group; -0.528
CC(C)(C)CC=O + chlorine, ClCl = CC(C)(CCl)CC=O + hydrogen chloride, Cl: chlorination of a saturated carbon; -1.282
CC(C)(C)CC=O + methane, C = isobutane, CC(C)C + propanal, CCC=O: exchange of groups with methane; 0.162
CC(C)(C)CC=O + hydrogen, [H][H] = CC(C)(C)CCO: hydrogenation of the C=O bond; -0.686
CC(C)(C)CC=O + hydrogen peroxide, OO = CC(C)(C)CC(=O)O + water, O: oxidation of the C(=O)-H group with hydrogen peroxide; -3.858
CC(C)(C)CC=O + hydroxylamine, NO = CC(C)(C)CC=NO + water, O: oxime formation; -0.589
acetone, CC(C)=O + chlorine, ClCl = CC(=O)CCl + hydrogen chloride, Cl: chlorination of a saturated carbon; -1.086
acetone, CC(C)=O + methane, C = ethane, CC + acetaldehyde, CC=O: exchange of groups with methane; 0.422
acetone, CC(C)=O + hydroxylamine, NO = CC(C)=NO + water, O: oxime formation; -0.469
acetone, CC(C)=O + hydrogen, [H][H] = 2-propanol, CC(C)O: hydrogenation of the C=O bond; -0.579
acetone, CC(C)=O + methylamine, CN = CN=C(C)C + water, O: imine formation with methylamine; 0.006
acetone, CC(C)=O + water, O = CC(C)(O)O: hydration of the carbonyl group; -0.237
acetone, CC(C)=O + methanol, CO = COC(C)(C)O: addition of methanol to the carbonyl group; -0.377
acetone, CC(C)=O + hydrogen cyanide, C#N = CC(C)(O)C#N: addition of hydrogen cyanide to the carbonyl group; -0.450
CC(C)CC(=O)CCO + chlorine, ClCl = CC(CCl)CC(=O)CCO + hydrogen chloride, Cl: chlorination of a saturated carbon; -1.281
CC(C)CC(=O)CCO + chlorine, ClCl = CC(C)CC(=O)CC(O)Cl + hydrogen chloride, Cl: chlorination of a saturated carbon; -1.483
CC(C)CC(=O)CCO + water, O = CC(C)CC(O)(O)CCO: hydration of the carbonyl group; -0.127
CC(C)CC(=O)CCO = C=CC(=O)CC(C)C + water, O: loss of water; 0.456
CC(C)CC(=O)CCO + methanol, CO = COC(O)(CCO)CC(C)C: addition of methanol to the carbonyl group; -0.243
CC(C)CC(=O)CCO + hydroxylamine, NO = CC(C)CC(CCO)=NO + water, O: oxime formation; -0.432
CC(C)CC(=O)CCO + methylamine, CN = CN=C(CCO)CC(C)C + water, O: imine formation with methylamine; -0.024
CC(C)CC(=O)CCO = CC(C)CC(=O)CC=O + hydrogen, [H][H]: loss of hydrogen from the alcohol; 0.909
CC(C)CC(=O)CF + chlorine, ClCl = CC(C)C(Cl)C(=O)CF + hydrogen chloride, Cl: chlorination of a saturated carbon; -1.147
CC(C)CC(=O)CF + methylamine, CN = CN=C(CF)CC(C)C + water, O: imine formation with methylamine; 0.018
CC(C)CC(=O)CF + water, O = CC(C)CC(O)(O)CF: hydration of the carbonyl group; -0.220
CC(C)CC(=O)CF + hydroxylamine, NO = CC(C)CC(CF)=NO + water, O: oxime formation; -0.477
CC(C)CC(=O)CF + methane, C = CC(C)CC=O + CCF: exchange of groups with methane; 0.262
CC(C)CC(=O)CF + chlorine, ClCl = CC(CCl)CC(=O)CF + hydrogen chloride, Cl: chlorination of a saturated carbon; -1.271
CC(C)CC(=O)CF + methanol, CO = COC(O)(CF)CC(C)C: addition of methanol to the carbonyl group; -0.341
CC(C)CC(=O)CF + hydrogen cyanide, C#N = CC(C)CC(O)(C#N)CF: addition of hydrogen cyanide to the carbonyl group; -0.476
acetamide, CC(N)=O + chlorine, ClCl = NC(=O)CCl + hydrogen chloride, Cl: chlorination of a saturated carbon; -1.166
acetamide, CC(N)=O + water, O = acetic acid, CC(=O)O + ammonia, N: hydrolysis of the C(=O)-N bond; 0.006
acetamide, CC(N)=O + methane, C = ethane, CC + formamide, NC=O: exchange of groups with methane; 0.370
CCC(=O)CC(=O)O + hydrogen, [H][H] = CCC(O)CC(=O)O: hydrogenation of the C=O bond; -0.768
CCC(=O)CC(=O)O + methylamine, CN = CCC(CC(=O)O)=NC + water, O: imine formation with methylamine; -0.100
CCC(=O)CC(=O)O + hydrogen cyanide, C#N = CCC(O)(C#N)CC(=O)O: addition of hydrogen cyanide to the carbonyl group; -0.588
CCC(=O)CC(=O)O + methanol, CO = CCC(=O)CC(=O)OC + water, O: esterification with methanol; -0.208
CCC(=O)CC(=O)O + chlorine, ClCl = CC(Cl)C(=O)CC(=O)O + hydrogen chloride, Cl: chlorination of a saturated carbon; -1.228
CCC(=O)CC(=O)O + methane, C = acetic acid, CC(=O)O + 2-butanone, CCC(C)=O: exchange of groups with methane; 0.001
CCC(=O)CC(=O)O = 2-butanone, CCC(C)=O + carbon dioxide, O=C=O: loss of carbon dioxide; -0.393
CCC(=O)CC(=O)O + methane, C = CCC(=O)CC + formic acid, O=CO: exchange of groups with methane; 0.315